## Isomers, calculated (gas phase, 298.15 K)

### C7H7NO (±0.19 kcal/mol)

isomer: relative enthalpy (kcal/mol)
- O/C=C\c1ccncc1: 0.0
- O/C=C/c1ccncc1: 0.1

### C10H10ClN (±0.5 kcal/mol)

- N/C=C/C=C/c1ccc(Cl)cc1: 0.0
- Cc1ccc(/N=C/C=C/Cl)cc1: 4.1
- ClC/N=C/C=C/c1ccccc1: 5.3
- C=C/C=N/Cc1ccc(Cl)cc1: 8.7
- Cl/N=C/C=C/Cc1ccccc1: 22.5

### C13H21PSi (±0.2 kcal/mol)

- CP(C)c1cccc(/C=C/[Si](C)(C)C)c1: 0.0
- CP(C)c1cccc(/C=C\[Si](C)(C)C)c1: 2.3

### C12H12O5 (±0.3 kcal/mol)

- COC(=O)/C=C/C(=O)OCOc1ccccc1: 0.0
- COC(=O)/C=C\C(=O)OCOc1ccccc1: 3.8

### C5H9FN2S (±0.4 kcal/mol)

- C=C(C)NC(=S)NCF: 0.0
- CS[C@](N)(C#N)CCF: 4.7

### C19H35N3O (±0.3 kcal/mol)

- CC(C)(C)N(C(=O)N[C@H]1CC[C@H]2CCCC[C@@H]21)[C@@H]1CCCNC1: 0.0
- CC(C)(C)N(C(=O)N[C@H]1CC[C@H]2CCCC[C@@H]21)[C@H]1CCCNC1: 3.4
- CC(C)(C)N(C(=O)N[C@H]1CC[C@H]2CCCC[C@H]21)[C@H]1CCCNC1: 4.8
- CC(C)(C)N(C(=O)N[C@H]1CC[C@H]2CCCC[C@H]21)[C@@H]1CCCNC1: 5.5